# Electron affinities of radicals, calculated (gas phase, 298.15 K, machine-learned potential, ±0.02 eV)

radical             anion                electron affinity (eV)
N#C[CH]CCP(=O)(O)O  N#C[CH-]CCP(=O)(O)O  2.384
N#CCCCP([O])(=O)O   N#CCCCP(=O)([O-])O   4.597